Isomers of C14H20N8 (computed, gas phase, 298.15 K, ±1.3 kJ/mol)

isomer	ΔH relative to the lowest isomer listed (kJ/mol)
N[C@@]1(Cc2c[nH]cn2)CCC[C@@]2(Nc3cnncn3)CN[C@H]12	73
N[C@@]1(Cc2c[nH]cn2)CCC[C@]2(Nc3cnncn3)CN[C@@H]12	56
N[C@@]1(Cc2c[nH]cn2)CCC[C@]2(Nc3cnncn3)CN[C@H]12	18
N[C@@]1(Cc2c[nH]cn2)CCC[C@@]2(Nc3cnncn3)CN[C@@H]12	0